Deprotonation enthalpies, calculated (isolated molecules, 298.15 K, from a machine-learned potential, ±1.8 kJ/mol)

**C#CC=C=CN**

| ion formed | atom | deprotonation enthalpy (kJ/mol) |
| --- | --- | --- |
| C#CC=C=C[NH-] | N | 1504.2 |
| [C-]#CC=C=CN | C | 1561.2 |

**CSc1csc(CN)n1**

| ion formed | atom | deprotonation enthalpy (kJ/mol) |
| --- | --- | --- |
| CSc1csc(C[NH-])n1 | N | 1584.3 |

**CCNC(=O)CBr**

| ion formed | atom | deprotonation enthalpy (kJ/mol) |
| --- | --- | --- |
| CC[N-]C(=O)CBr | N | 1480.4 |
| CCNC(=O)[CH-]Br | C | 1534.0 |

**O=CCOC=O**

| ion formed | atom | deprotonation enthalpy (kJ/mol) |
| --- | --- | --- |
| O=C[CH-]OC=O | C | 1471.1 |

**N#Cc1nc(O)cs1**

| ion formed | atom | deprotonation enthalpy (kJ/mol) |
| --- | --- | --- |
| N#Cc1nc([O-])cs1 | O | 1394.0 |

**Oc1coc(F)n1**

| ion formed | atom | deprotonation enthalpy (kJ/mol) |
| --- | --- | --- |
| [O-]c1coc(F)n1 | O | 1430.3 |

**OCN1CCOC(S)C1**

| ion formed | atom | deprotonation enthalpy (kJ/mol) |
| --- | --- | --- |
| OCN1CCOC([S-])C1 | S | 1450.2 |
| [O-]CN1CCOC(S)C1 | O | 1513.5 |